Enthalpies of homolysis (computed, isolated molecules, 298.15 K, from a machine-learned potential, ±0.02 eV):

CC(C)CNCC=O:

bond,radicals formed,enthalpy of homolysis (eV)
C-C,[CH3] + C[CH]CNCC=O,3.843
C-C,C[CH]C + [CH2]NCC=O,3.476
C-N,[CH2]C(C)C + [NH]CC=O,3.600
C-N,CC(C)C[NH] + [CH2]C=O,3.256
C-C,[CH2]NCC(C)C + [CH]=O,3.271
C-H,[CH2]C(C)CNCC=O + [H],4.403
C-H,C[C](C)CNCC=O + [H],4.194
C-H,CC(C)[CH]NCC=O + [H],4.010
N-H,CC(C)C[N]CC=O + [H],4.104
C-H,CC(C)CN[CH]C=O + [H],3.142
C-H,CC(C)CNC[C]=O + [H],3.831

C=CCNC(=O)C(N)S:

bond,radicals formed,enthalpy of homolysis (eV)
C-C,[CH]=C + [CH2]NC(=O)C(N)S,4.046
C-N,[CH2]C=C + [NH]C(=O)C(N)S,3.639
C-N,C=CC[NH] + NC(S)[C]=O,4.330
C-C,C=CCN[C]=O + N[CH]S,3.432
C-N,C=CCNC(=O)[CH]S + [NH2],3.327
C-S,C=CCNC(=O)[CH]N + [SH],2.732
C-H,[CH]=CCNC(=O)C(N)S + [H],4.818
C-H,C=[C]CNC(=O)C(N)S + [H],4.748
C-H,C=C[CH]NC(=O)C(N)S + [H],3.431
N-H,C=CC[N]C(=O)C(N)S + [H],4.782
C-H,C=CCNC(=O)[C](N)S + [H],3.466
N-H,C=CCNC(=O)C([NH])S + [H],4.427
S-H,C=CCNC(=O)C(N)[S] + [H],3.836